## Acidities of NCOC(=O)CS, calculated (isolated molecules, 298.15 K, ±0.4 kcal/mol)

{"ion_formed": "NCOC(=O)C[S-]", "atom": "S", "deprotonation_enthalpy_kcal_per_mol": 341.6}
{"ion_formed": "NCOC(=O)[CH-]S", "atom": "C", "deprotonation_enthalpy_kcal_per_mol": 358.5}